## Bond strengths (computed, gas phase, 298.15 K, machine-learned potential, ±2 kJ/mol)

### CC=CC(=O)CC(=O)O

{"bond": "C-C", "radicals_formed": "methyl radical, [CH3] + [CH]=CC(=O)CC(=O)O", "bond_dissociation_enthalpy_kj_per_mol": 433.2}
{"bond": "C-C", "radicals_formed": "[CH]=CC + O=[C]CC(=O)O", "bond_dissociation_enthalpy_kj_per_mol": 414.0}
{"bond": "C-C", "radicals_formed": "CC=C[C]=O + [CH2]C(=O)O", "bond_dissociation_enthalpy_kj_per_mol": 326.6}
{"bond": "C-C", "radicals_formed": "[CH2]C(=O)C=CC + O=[C]O", "bond_dissociation_enthalpy_kj_per_mol": 358.2}
{"bond": "C-O", "radicals_formed": "CC=CC(=O)C[C]=O + hydroxyl radical, [OH]", "bond_dissociation_enthalpy_kj_per_mol": 459.3}
{"bond": "C-H", "radicals_formed": "[CH2]C=CC(=O)CC(=O)O + hydrogen atom, [H]", "bond_dissociation_enthalpy_kj_per_mol": 358.1}
{"bond": "C-H", "radicals_formed": "C[C]=CC(=O)CC(=O)O + hydrogen atom, [H]", "bond_dissociation_enthalpy_kj_per_mol": 449.8}
{"bond": "C-H", "radicals_formed": "CC=[C]C(=O)CC(=O)O + hydrogen atom, [H]", "bond_dissociation_enthalpy_kj_per_mol": 461.0}
{"bond": "C-H", "radicals_formed": "CC=CC(=O)[CH]C(=O)O + hydrogen atom, [H]", "bond_dissociation_enthalpy_kj_per_mol": 380.0}
{"bond": "O-H", "radicals_formed": "CC=CC(=O)CC([O])=O + hydrogen atom, [H]", "bond_dissociation_enthalpy_kj_per_mol": 463.6}

### CB(C)CBr

{"bond": "C-B", "radicals_formed": "methyl radical, [CH3] + C[B]CBr", "bond_dissociation_enthalpy_kj_per_mol": 427.8}
{"bond": "C-B", "radicals_formed": "C[B]C + [CH2]Br", "bond_dissociation_enthalpy_kj_per_mol": 431.7}
{"bond": "C-Br", "radicals_formed": "[CH2]B(C)C + bromine atom, [Br]", "bond_dissociation_enthalpy_kj_per_mol": 273.7}
{"bond": "C-H", "radicals_formed": "[CH2]B(C)CBr + hydrogen atom, [H]", "bond_dissociation_enthalpy_kj_per_mol": 402.7}
{"bond": "C-H", "radicals_formed": "CB(C)[CH]Br + hydrogen atom, [H]", "bond_dissociation_enthalpy_kj_per_mol": 378.1}

### C=CC(COC)N=C=O

{"bond": "C-C", "radicals_formed": "vinyl radical, [CH]=C + COC[CH]N=C=O", "bond_dissociation_enthalpy_kj_per_mol": 395.2}
{"bond": "C-C", "radicals_formed": "C=C[CH]N=C=O + [CH2]OC", "bond_dissociation_enthalpy_kj_per_mol": 288.9}
{"bond": "C-O", "radicals_formed": "[CH2]C(C=C)N=C=O + methoxy radical, C[O]", "bond_dissociation_enthalpy_kj_per_mol": 370.6}
{"bond": "C-O", "radicals_formed": "C=CC(C[O])N=C=O + methyl radical, [CH3]", "bond_dissociation_enthalpy_kj_per_mol": 355.6}
{"bond": "C-N", "radicals_formed": "C=C[CH]COC + [N]=C=O", "bond_dissociation_enthalpy_kj_per_mol": 333.8}
{"bond": "C-H", "radicals_formed": "[CH]=CC(COC)N=C=O + hydrogen atom, [H]", "bond_dissociation_enthalpy_kj_per_mol": 469.2}
{"bond": "C-H", "radicals_formed": "C=[C]C(COC)N=C=O + hydrogen atom, [H]", "bond_dissociation_enthalpy_kj_per_mol": 461.1}
{"bond": "C-H", "radicals_formed": "C=C[C](COC)N=C=O + hydrogen atom, [H]", "bond_dissociation_enthalpy_kj_per_mol": 334.6}
{"bond": "C-H", "radicals_formed": "C=CC([CH]OC)N=C=O + hydrogen atom, [H]", "bond_dissociation_enthalpy_kj_per_mol": 400.9}
{"bond": "C-H", "radicals_formed": "[CH2]OCC(C=C)N=C=O + hydrogen atom, [H]", "bond_dissociation_enthalpy_kj_per_mol": 406.5}

### CSC1CC=CC(=O)C1

{"bond": "C-S", "radicals_formed": "methyl radical, [CH3] + O=C1C=CCC([S])C1", "bond_dissociation_enthalpy_kj_per_mol": 310.7}
{"bond": "C-S", "radicals_formed": "C[S] + O=C1C=CC[CH]C1", "bond_dissociation_enthalpy_kj_per_mol": 299.6}
{"bond": "C-H", "radicals_formed": "[CH2]SC1CC=CC(=O)C1 + hydrogen atom, [H]", "bond_dissociation_enthalpy_kj_per_mol": 393.0}
{"bond": "C-H", "radicals_formed": "CS[C]1CC=CC(=O)C1 + hydrogen atom, [H]", "bond_dissociation_enthalpy_kj_per_mol": 386.3}
{"bond": "C-H", "radicals_formed": "CSC1[CH]C=CC(=O)C1 + hydrogen atom, [H]", "bond_dissociation_enthalpy_kj_per_mol": 349.9}
{"bond": "C-H", "radicals_formed": "CSC1C[C]=CC(=O)C1 + hydrogen atom, [H]", "bond_dissociation_enthalpy_kj_per_mol": 453.9}
{"bond": "C-H", "radicals_formed": "CSC1CC=[C]C(=O)C1 + hydrogen atom, [H]", "bond_dissociation_enthalpy_kj_per_mol": 473.5}
{"bond": "C-H", "radicals_formed": "CSC1[CH]C(=O)C=CC1 + hydrogen atom, [H]", "bond_dissociation_enthalpy_kj_per_mol": 386.9}